Calculated tautomers (gas phase, 298.15 K, ±1.5 kJ/mol):

tautomer A: tautomer B, ΔH (A to B) (kJ/mol), ΔG (A to B) (kJ/mol)
- CC(CCBr)=C(O)O: CC(CCBr)C(=O)O, -99, -99
- CC(CCBr)C(=N)O: CC(CCBr)C(N)=O, -51, -53
- CC(CCBr)=C(N)O: CC(CCBr)C(N)=O, -103, -101